Calculated tautomeric equilibria (isolated molecules, 298.15 K, ±0.014 eV):

| tautomer A | tautomer B | ΔH (A to B) (eV) | ΔG (A to B) (eV) | B at equilibrium (%) |
| --- | --- | --- | --- | --- |
| CN(C)C=C(O)Br | CN(C)CC(=O)Br | -0.739 | -0.742 | >99 |